Distorted molecules, computed positions (Å), displacements from the relaxed shape (Å), forces (eV/Å, ±0.009) and work on the way back, half of force times distance (eV). Atoms in the order of the SMILES, hydrogens last

CN(C)CN(C=O)CCF

Positions:
C1 -1.704 1.312 -0.807
N2 -1.296 0.568 0.373
C3 -2.394 0.255 1.217
C4 -0.539 -0.646 0.019
N5 0.753 -0.319 -0.536
C6 1.054 -0.597 -1.769
O7 2.109 -0.374 -2.366
C8 1.754 0.301 0.261
C9 2.735 -0.765 0.852
F10 2.014 -1.511 1.735
H11 -0.858 1.558 -1.437
H12 -2.381 0.704 -1.417
H13 -2.177 2.242 -0.506
H14 -2.071 -0.268 2.126
H15 -2.920 1.128 1.506
H16 -3.148 -0.413 0.702
H17 -0.379 -1.200 0.956
H18 -1.085 -1.236 -0.689
H19 0.178 -1.058 -2.389
H20 1.242 0.883 1.052
H21 2.361 0.998 -0.352
H22 3.452 -0.198 1.484
H23 3.156 -1.350 0.114

Displacements:
C1 -0.012 0.012 0.001
N2 -0.034 -0.010 -0.003
C3 0.007 0.013 0.005
C4 -0.007 -0.023 -0.007
N5 0.000 -0.002 0.016
C6 0.009 0.009 0.074
O7 -0.011 0.017 0.003
C8 -0.016 -0.004 -0.013
C9 0.024 -0.055 -0.021
F10 0.008 0.029 -0.007
H11 -0.027 0.002 -0.014
H12 0.014 -0.007 0.001
H13 0.008 0.019 0.003
H14 -0.011 0.007 0.018
H15 -0.010 -0.027 -0.008
H16 -0.019 -0.013 0.009
H17 0.011 0.009 0.023
H18 -0.007 0.008 0.013
H19 -0.022 0.003 -0.010
H20 -0.024 0.012 -0.003
H21 0.011 0.010 -0.005
H22 -0.043 0.021 0.037
H23 0.005 -0.013 0.014

Forces:
C1 0.022 -0.386 0.066
N2 1.496 0.037 -0.477
C3 -0.848 -1.775 -0.090
C4 0.086 1.147 1.418
N5 -0.812 0.187 1.233
C6 -0.505 -1.054 -4.695
O7 -0.483 -0.086 1.015
C8 1.433 0.301 0.928
C9 -1.346 3.825 1.838
F10 -0.510 -1.141 0.480
H11 0.264 0.021 0.088
H12 -0.334 0.119 -0.117
H13 -0.164 -0.012 -0.009
H14 0.043 0.154 -0.256
H15 -0.400 0.961 0.268
H16 0.447 0.373 0.358
H17 -0.183 0.041 -0.390
H18 -0.265 -0.622 -0.588
H19 1.095 0.534 1.172
H20 0.436 -0.459 -0.251
H21 -0.494 -0.407 0.192
H22 0.076 -0.507 -0.758
H23 0.948 -1.251 -1.427

Work:
C1 0.002
N2 0.025
C3 0.015
C4 0.018
N5 -0.010
C6 0.181
O7 -0.003
C8 0.018
C9 0.141
F10 0.020
H11 0.004
H12 0.003
H13 0.001
H14 0.002
H15 0.012
H16 0.005
H17 0.005
H18 0.005
H19 0.017
H20 0.008
H21 0.005
H22 0.021
H23 -0.001

Sum of the work: 0.495 eV. Energy above the relaxed shape: 0.489 eV

C=C(C)[C@@H](N)C(=O)NCO

Positions:
C1 -2.383 0.672 0.371
C2 -1.271 0.132 0.877
C3 -1.244 -1.205 1.550
C4 0.046 0.866 0.771
N5 0.727 0.930 2.052
C6 0.997 0.209 -0.232
O7 2.211 0.253 -0.090
N8 0.425 -0.371 -1.309
C9 1.274 -0.842 -2.380
O10 1.975 0.192 -3.017
H11 -2.372 1.653 -0.089
H12 -3.331 0.156 0.418
H13 -0.919 -1.095 2.582
H14 -2.226 -1.672 1.526
H15 -0.528 -1.867 1.062
H16 -0.156 1.856 0.340
H17 2.019 1.076 1.836
H18 0.397 1.717 2.591
H19 -0.564 -0.255 -1.447
H20 1.964 -1.575 -1.962
H21 0.645 -1.314 -3.127
H22 2.611 0.517 -2.372

Displacements:
C1 0.000 0.000 0.000
C2 0.000 0.000 0.000
C3 0.000 0.000 0.000
C4 0.000 0.000 0.000
N5 0.000 0.000 0.000
C6 0.000 0.000 0.000
O7 0.000 0.000 0.000
N8 0.000 0.000 0.000
C9 0.000 0.000 0.000
O10 0.000 0.000 0.000
H11 0.000 0.000 0.000
H12 0.000 0.000 0.000
H13 0.000 0.000 0.000
H14 0.000 0.000 0.000
H15 0.000 0.000 0.000
H16 0.000 0.000 0.000
H17 0.298 0.034 -0.050
H18 0.000 0.000 0.000
H19 0.000 0.000 0.000
H20 0.000 0.000 0.000
H21 0.000 0.000 0.000
H22 0.000 0.000 0.000

Forces:
C1 0.009 0.064 -0.015
C2 0.052 -0.033 0.070
C3 -0.002 0.005 -0.002
C4 0.352 0.186 0.022
N5 4.579 0.096 -0.523
C6 -0.050 -0.007 -0.038
O7 0.091 -0.030 -0.071
N8 0.061 0.014 0.007
C9 -0.006 -0.011 0.002
O10 -0.002 -0.006 -0.002
H11 0.002 -0.031 0.015
H12 -0.009 -0.015 0.000
H13 0.007 -0.009 0.005
H14 -0.012 -0.006 0.000
H15 0.005 -0.006 0.004
H16 -0.008 0.011 -0.029
H17 -5.309 -0.426 0.593
H18 0.239 0.193 -0.046
H19 0.000 0.002 0.007
H20 -0.004 0.008 -0.001
H21 -0.002 -0.004 -0.005
H22 0.008 0.007 0.004

Work:
C1 0.000
C2 0.000
C3 0.000
C4 0.000
N5 0.000
C6 0.000
O7 0.000
N8 0.000
C9 0.000
O10 0.000
H11 0.000
H12 0.000
H13 0.000
H14 0.000
H15 0.000
H16 0.000
H17 0.813
H18 0.000
H19 0.000
H20 0.000
H21 0.000
H22 0.000

Sum of the work: 0.813 eV. Energy above the relaxed shape: 1.115 eV

OC[C@@H]1CC[C@H](C(F)(F)F)C1

Positions:
O1 2.814 0.828 -1.108
C2 1.346 1.294 -1.497
C3 0.581 -0.015 -1.025
C4 -0.988 0.299 -1.073
C5 -1.424 -0.753 -0.189
C6 -0.512 -0.982 0.997
C7 -1.150 -0.536 2.219
F8 -2.261 -1.298 2.638
F9 -0.313 -0.678 3.315
F10 -1.562 0.785 2.124
C11 0.688 -0.351 0.495
H12 3.356 1.656 -1.591
H13 1.146 1.365 -2.466
H14 1.129 2.023 -0.898
H15 0.940 -0.908 -1.613
H16 -1.276 0.185 -2.250
H17 -1.027 1.229 -0.652
H18 -2.500 -0.462 0.055
H19 -1.532 -1.778 -0.803
H20 -0.301 -2.038 0.975
H21 0.666 0.861 1.045
H22 1.665 -0.741 0.862

Displacements:
O1 -0.006 0.001 0.121
C2 -0.113 0.112 -0.063
C3 -0.021 -0.061 -0.089
C4 -0.092 0.010 0.017
C5 0.096 0.055 0.037
C6 0.016 0.022 0.051
C7 -0.043 -0.012 -0.028
F8 -0.078 -0.059 0.031
F9 -0.088 -0.067 0.064
F10 -0.062 0.026 -0.059
C11 -0.057 -0.131 -0.068
H12 -0.018 0.112 -0.051
H13 -0.115 0.002 0.029
H14 -0.080 -0.071 -0.019
H15 0.064 -0.050 -0.123
H16 -0.038 -0.072 -0.126
H17 0.119 -0.043 0.030
H18 0.023 0.101 -0.064
H19 0.058 -0.044 -0.008
H20 0.008 0.022 -0.121
H21 -0.095 0.123 -0.043
H22 0.008 0.008 0.041

Forces:
O1 -0.106 5.115 -3.575
C2 3.395 -8.816 3.159
C3 -0.270 1.017 0.174
C4 3.847 -2.653 -4.980
C5 -5.733 -3.163 -1.097
C6 -1.224 -1.873 -2.398
C7 -1.053 0.244 3.833
F8 1.557 1.439 -1.502
F9 -0.682 0.833 -1.392
F10 0.563 -1.999 0.443
C11 3.736 6.220 1.695
H12 -1.617 -3.467 2.093
H13 -0.081 0.835 -4.175
H14 -1.304 4.444 3.061
H15 -0.666 1.012 0.243
H16 0.014 0.632 3.118
H17 -0.840 2.586 0.621
H18 1.094 -1.004 0.357
H19 0.274 2.231 1.316
H20 -0.390 -0.532 0.968
H21 0.308 -3.213 -1.475
H22 -0.821 0.115 -0.489

Work:
O1 0.213
C2 0.785
C3 0.036
C4 0.233
C5 0.382
C6 0.092
C7 0.032
F8 0.126
F9 0.042
F10 0.057
C11 0.572
H12 0.233
H13 0.055
H14 0.135
H15 0.062
H16 0.219
H17 0.096
H18 0.050
H19 0.046
H20 0.066
H21 0.181
H22 0.013

Sum of the work: 3.726 eV. Energy above the relaxed shape: 3.942 eV

C=C[C@@H]1C[C@H]1/C=C\NC(C)=O

Positions:
C1 0.460 -2.168 -1.721
C2 -0.333 -2.135 -0.629
C3 0.033 -1.561 0.662
C4 -0.633 -2.048 1.972
C5 -1.092 -0.730 1.375
C6 -0.621 0.501 2.072
C7 -0.120 1.526 1.332
N8 0.120 1.486 0.014
C9 0.685 2.505 -0.707
C10 0.803 2.285 -2.228
O11 0.995 3.605 -0.185
H12 1.480 -1.766 -1.668
H13 0.164 -2.539 -2.655
H14 -1.358 -2.584 -0.779
H15 0.999 -1.200 0.725
H16 0.012 -2.071 2.838
H17 -1.293 -2.936 1.840
H18 -2.017 -0.727 0.906
H19 -0.770 0.671 3.101
H20 0.196 2.503 1.785
H21 -0.142 0.649 -0.506
H22 1.679 2.820 -2.527
H23 0.900 1.260 -2.425
H24 -0.092 2.691 -2.687

Displacements:
C1 -0.010 -0.015 -0.020
C2 0.011 0.010 0.013
C3 0.033 -0.004 0.002
C4 -0.013 0.020 0.037
C5 -0.040 0.010 -0.023
C6 0.022 -0.027 0.022
C7 -0.010 -0.017 -0.028
N8 0.003 -0.002 0.026
C9 0.013 -0.024 0.008
C10 0.004 0.001 -0.031
O11 -0.010 0.036 0.001
H12 0.008 -0.019 -0.028
H13 0.004 0.042 -0.012
H14 -0.019 -0.015 -0.049
H15 -0.012 -0.020 -0.025
H16 0.006 0.002 0.023
H17 0.020 -0.042 -0.016
H18 0.010 0.008 -0.014
H19 0.026 0.018 -0.011
H20 0.009 0.026 -0.026
H21 -0.023 0.006 -0.002
H22 0.002 0.014 0.037
H23 0.034 0.035 0.015
H24 -0.015 -0.008 0.010

Forces:
C1 0.827 0.973 1.745
C2 -0.839 -1.047 -1.415
C3 -3.068 -0.514 0.735
C4 -0.437 -0.661 -1.678
C5 3.175 -0.839 1.745
C6 -0.042 0.911 -2.271
C7 0.149 0.911 3.147
N8 0.129 -0.746 -2.536
C9 0.237 2.761 0.392
C10 -0.357 0.935 1.968
O11 -0.518 -2.530 -1.009
H12 -0.390 -0.166 0.006
H13 -0.547 -0.547 -0.959
H14 1.046 0.620 0.545
H15 1.733 0.802 0.276
H16 -0.162 0.221 0.073
H17 0.576 0.856 0.257
H18 -1.559 0.022 -0.815
H19 -0.194 -0.043 1.006
H20 -0.371 -1.150 -0.382
H21 0.169 0.329 0.278
H22 0.351 0.318 -0.404
H23 0.076 -1.455 -0.551
H24 0.018 0.037 -0.149

Work:
C1 0.029
C2 0.019
C3 0.049
C4 0.035
C5 0.088
C6 0.038
C7 0.053
N8 0.032
C9 0.030
C10 0.031
O11 0.043
H12 0.000
H13 0.007
H14 0.028
H15 0.022
H16 -0.001
H17 0.014
H18 0.002
H19 0.008
H20 0.012
H21 0.001
H22 0.005
H23 0.028
H24 0.001

Sum of the work: 0.574 eV. Energy above the relaxed shape: 0.569 eV

C=C/C=C(/N)C(=O)c1ccncc1

Positions:
C1 -0.380 -3.232 0.105
C2 -0.150 -1.944 0.363
C3 1.243 -1.440 0.527
C4 1.760 -0.243 0.827
N5 2.992 0.026 1.073
C6 0.814 0.968 0.940
O7 1.093 1.800 1.638
C8 -0.287 1.195 -0.039
C9 -0.327 0.691 -1.382
C10 -1.313 1.008 -2.143
N11 -2.429 1.764 -1.782
C12 -2.388 2.324 -0.641
C13 -1.489 1.992 0.282
H14 0.361 -3.964 -0.006
H15 -1.444 -3.553 -0.101
H16 -0.945 -1.242 0.367
H17 1.984 -2.205 0.609
H18 3.467 -0.725 1.519
H19 3.110 0.919 1.858
H20 0.503 0.054 -1.745
H21 -1.304 0.723 -3.268
H22 -3.274 2.751 -0.300
H23 -1.481 2.375 1.299

Displacements:
C1 0.037 -0.022 0.044
C2 -0.024 -0.013 0.020
C3 0.016 0.037 -0.054
C4 0.103 -0.021 -0.028
N5 0.010 -0.041 -0.087
C6 0.014 -0.033 0.042
O7 0.013 -0.091 -0.046
C8 0.040 0.002 0.021
C9 -0.042 -0.006 -0.023
C10 0.025 0.013 0.073
N11 -0.028 0.045 0.079
C12 0.039 0.134 -0.032
C13 -0.071 0.022 -0.036
H14 0.000 -0.006 0.014
H15 -0.008 -0.023 -0.008
H16 -0.007 -0.020 -0.055
H17 0.005 0.055 0.000
H18 -0.041 -0.020 -0.014
H19 0.038 0.015 0.143
H20 -0.042 -0.039 -0.049
H21 0.026 0.093 -0.033
H22 0.023 -0.024 0.042
H23 -0.011 -0.015 -0.012

Forces:
C1 -2.842 0.247 -0.428
C2 2.125 0.472 -0.274
C3 -0.743 -1.243 0.354
C4 -6.662 0.384 -1.162
N5 5.170 4.528 4.205
C6 -1.067 -6.343 -6.294
O7 2.254 7.205 6.626
C8 -3.895 0.417 -1.368
C9 5.080 -1.243 4.092
C10 -5.239 1.681 -5.387
N11 1.607 -1.568 -4.083
C12 -1.562 -0.715 1.108
C13 6.248 -1.397 2.948
H14 1.016 -0.749 0.018
H15 1.401 0.304 0.397
H16 -0.642 0.376 0.159
H17 0.293 -0.892 -0.256
H18 0.668 -0.719 0.025
H19 -0.720 -3.008 -3.144
H20 -0.601 0.514 0.214
H21 -0.200 0.241 2.178
H22 -1.310 1.391 0.237
H23 -0.380 0.119 -0.166

Work:
C1 0.065
C2 0.031
C3 0.038
C4 0.331
N5 0.250
C6 0.035
O7 0.466
C8 0.092
C9 0.150
C10 0.251
N11 0.219
C12 0.096
C13 0.290
H14 -0.002
H15 0.011
H16 0.006
H17 0.024
H18 0.007
H19 0.261
H20 0.003
H21 0.027
H22 0.027
H23 -0.002

Sum of the work: 2.675 eV. Energy above the relaxed shape: 2.675 eV